A relaxed molecule, calculated positions (Å). Atoms in no particular order

{"atoms": ["H", "H", "N", "C", "C", "C", "H", "H", "C", "H", "C", "H", "C", "H", "C"],
 "positions": [[0.599, 0.618, -1.948], [2.293, -2.155, 0.858], [-1.519, 1.98, -1.558], [-0.456, 0.389, -0.103], [1.566, -0.803, -0.647], [0.491, -1.173, 1.479], [-1.302, -0.038, 1.82], [-2.322, 2.602, -1.608], [0.583, 0.11, -0.994], [0.455, -1.668, 2.439], [-0.496, -0.256, 1.131], [-2.276, 1.501, 0.32], [1.523, -1.446, 0.59], [2.37, -1.018, -1.336], [-1.509, 1.357, -0.445]]}

SMILES: N=Cc1ccccc1